Vibrations (calculated, isolated molecules, harmonic):

COC(=O)[C@@H](F)Cc1ccc([N+](=O)[O-])cc1, C10H10FNO4:

Vibrational wavenumbers, cm⁻¹: 23, 30, 51, 60, 72, 119, 144, 159, 192, 215, 268, 302, 335, 355, 383, 419, 450, 504, 529, 565, 620, 640, 648, 707, 762, 782, 827, 853, 868, 871, 894, 943, 987, 994, 998, 1037, 1063, 1108, 1127, 1134, 1185, 1200, 1214, 1227, 1233, 1293, 1335, 1339, 1346, 1375, 1387, 1396, 1451, 1478, 1484, 1498, 1505, 1536, 1585, 1651, 1656, 1790, 3068, 3070, 3086, 3126, 3154, 3191, 3191, 3199, 3234, 3236
Zero-point energy: 122.6 kcal/mol
Entropy at 298.15 K (vibrations below 60 cm^-1 counted as 60): 515.5 J/(mol K)
Rotational constants (GHz): 0.953, 0.304, 0.276

c1ccc(O[C@@]23CCCCC[C@@H]2CCCSCO3)nc1, C16H23NO2S:

Vibrational wavenumbers, cm⁻¹: 22, 44, 53, 91, 104, 129, 147, 185, 199, 234, 250, 279, 282, 286, 304, 321, 330, 369, 383, 408, 418, 474, 476, 494, 526, 545, 562, 615, 638, 675, 703, 728, 736, 747, 753, 792, 803, 821, 845, 868, 877, 881, 900, 906, 923, 962, 977, 980, 990, 1005, 1005, 1007, 1026, 1052, 1063, 1064, 1097, 1102, 1107, 1121, 1140, 1151, 1159, 1171, 1199, 1201, 1234, 1248, 1274, 1281, 1293, 1299, 1311, 1315, 1318, 1329, 1339, 1350, 1357, 1365, 1380, 1387, 1392, 1399, 1406, 1415, 1424, 1464, 1467, 1476, 1476, 1486, 1488, 1491, 1500, 1505, 1509, 1516, 1620, 1644, 3013, 3016, 3022, 3034, 3043, 3046, 3052, 3056, 3060, 3061, 3065, 3068, 3076, 3082, 3090, 3105, 3122, 3123, 3136, 3176, 3193, 3214, 3220
Zero-point energy: 233.8 kcal/mol
Entropy at 298.15 K (vibrations below 60 cm^-1 counted as 60): 559.0 J/(mol K)
Rotational constants (GHz): 0.426, 0.254, 0.191